Calculated bond strengths of NCC1CN(C(=O)CCO)CCCC(O)(S)C1 (gas phase, 298.15 K, from a machine-learned potential, ±3 kJ/mol):

bond: radicals formed | bond dissociation enthalpy (kJ/mol)
C-N: amino radical, [NH2] + [CH2]C1CN(C(=O)CCO)CCCC(O)(S)C1 | 368.1
C-C: [CH2]N + O=C(CCO)N1C[CH]CC(O)(S)CCC1 | 334.4
C-N: NCC1C[N]CCCC(O)(S)C1 + O=[C]CCO | 398.7
C-C: NCC1CN([C]=O)CCCC(O)(S)C1 + [CH2]CO | 372.4
C-C: [CH2]C(=O)N1CCCC(O)(S)CC(CN)C1 + [CH2]O | 369.4
C-O: [CH2]CC(=O)N1CCCC(O)(S)CC(CN)C1 + hydroxyl radical, [OH] | 407.4
C-O: NCC1C[C](S)CCCN(C(=O)CCO)C1 + hydroxyl radical, [OH] | 369.8
C-S: NCC1C[C](O)CCCN(C(=O)CCO)C1 + sulfanyl radical, [SH] | 287.3
N-H: [NH]CC1CN(C(=O)CCO)CCCC(O)(S)C1 + hydrogen atom, [H] | 417.5
C-H: N[CH]C1CN(C(=O)CCO)CCCC(O)(S)C1 + hydrogen atom, [H] | 391.3
C-H: NC[C]1CN(C(=O)CCO)CCCC(O)(S)C1 + hydrogen atom, [H] | 388.8
C-H: NCC1[CH]N(C(=O)CCO)CCCC(O)(S)C1 + hydrogen atom, [H] | 406.5
C-H: NCC1CN(C(=O)[CH]CO)CCCC(O)(S)C1 + hydrogen atom, [H] | 404.1
C-H: NCC1CN(C(=O)C[CH]O)CCCC(O)(S)C1 + hydrogen atom, [H] | 398.5
O-H: NCC1CN(C(=O)CC[O])CCCC(O)(S)C1 + hydrogen atom, [H] | 452.5
C-H: NCC1CN(C(=O)CCO)[CH]CCC(O)(S)C1 + hydrogen atom, [H] | 392.3
C-H: NCC1CN(C(=O)CCO)C[CH]CC(O)(S)C1 + hydrogen atom, [H] | 406.6
C-H: NCC1CN(C(=O)CCO)CC[CH]C(O)(S)C1 + hydrogen atom, [H] | 403.6
O-H: NCC1CN(C(=O)CCO)CCCC([O])(S)C1 + hydrogen atom, [H] | 435.7
S-H: NCC1CN(C(=O)CCO)CCCC(O)([S])C1 + hydrogen atom, [H] | 371.4
C-H: NCC1[CH]C(O)(S)CCCN(C(=O)CCO)C1 + hydrogen atom, [H] | 406.1